A distorted molecule, calculated positions (Å), relaxed positions (Å), forces (kJ/mol/Å, ±0.9) and work on the way back, half of force times distance (kJ/mol). Atoms in the order of the SMILES, hydrogens last

# O=C[C@@H]1C=C(OC(F)(F)F)C1

atom x y z x0 y0 z0 Fx Fy Fz work
O1 -3.627 -0.212 0.353 -3.671 -0.217 0.428 -181.6 -26.8 18.6 4.8
C2 -2.470 -0.168 0.596 -2.481 -0.172 0.614 220.9 21.0 -10.9 -1.4
C3 -1.463 0.422 -0.381 -1.490 0.406 -0.352 23.8 6.9 309.9 4.1
C4 -0.346 -0.506 -0.605 -0.318 -0.521 -0.650 259.7 6.7 -15.7 3.9
C5 0.590 0.336 -0.003 0.538 0.297 -0.030 -575.8 -189.5 -190.2 21.2
O6 1.832 0.306 0.242 1.876 0.325 0.244 494.7 108.1 104.8 12.0
C7 2.663 -0.697 -0.166 2.603 -0.747 -0.159 -673.1 -308.4 -50.2 27.7
F8 2.563 -0.951 -1.450 2.535 -0.930 -1.474 18.4 56.2 -107.0 1.6
F9 3.807 -0.531 0.176 3.857 -0.524 0.174 504.6 137.0 158.4 12.9
F10 2.173 -1.861 0.410 2.198 -1.871 0.423 54.1 52.0 6.8 0.5
C11 -0.423 1.381 0.388 -0.446 1.351 0.347 -49.2 3.9 -155.3 3.7
H12 -1.977 -0.604 1.525 -2.032 -0.578 1.541 -55.2 25.9 -46.3 1.5
H13 -1.963 0.881 -1.164 -2.001 0.836 -1.211 -79.8 66.9 -160.3 3.8
H14 -0.297 -1.489 -1.117 -0.247 -1.467 -1.159 4.4 87.4 47.0 0.1
H15 -0.639 1.511 1.429 -0.599 1.503 1.415 5.5 -1.4 63.2 -0.3
H16 -0.383 2.368 -0.110 -0.325 2.310 -0.152 28.7 -46.1 27.3 1.6

Sum of the work: 97.8 kJ/mol. Energy above the relaxed shape: 92.4 kJ/mol